One bond to hydrogen stretched or pressed: calculated positions (Å) and forces (eV/Å, ±0.009); atoms in the order of the SMILES, hydrogens last

molecule,bond,relaxed length (Å),length (Å),"force on H, away from its neighbour (eV/Å)",energy above the relaxed shape (eV)
FC(F)CC[C@H]1CO1,C2–H9,1.088,1.414,-4.584,1.012

FC(F)CC[C@H]1CO1

16
positions, forces
F -0.264 -1.762 2.647 0.137 0.058 -0.399
C 0.205 -1.201 1.497 -0.934 -2.475 -2.684
F 1.565 -1.226 1.573 -0.414 -0.104 -0.123
C -0.273 0.224 1.407 -0.066 -0.147 -0.261
C 0.175 0.920 0.126 0.012 0.010 0.008
C -0.524 0.393 -1.092 -0.017 -0.046 0.019
C 0.155 0.262 -2.377 -0.012 0.001 -0.035
O -0.091 -0.890 -1.564 0.005 0.072 -0.090
H -0.180 -2.023 0.413 1.239 2.668 3.516
H -1.361 0.216 1.478 -0.009 -0.013 0.003
H 0.113 0.743 2.284 0.036 -0.016 0.039
H -0.036 1.988 0.209 0.003 -0.016 0.003
H 1.252 0.809 -0.002 -0.006 -0.004 0.006
H -1.604 0.507 -1.103 0.013 0.001 0.000
H 1.195 0.550 -2.451 0.013 0.001 0.000
H -0.417 0.299 -3.295 -0.002 0.008 -0.002